Reaction thermochemistry (computed, isolated molecules, 298.15 K, from a machine-learned potential, ±3 kJ/mol)

reaction                                          type                                                       reaction enthalpy (kJ/mol)  Gibbs energy of reaction (kJ/mol)
CN=C(C)C(O)C1CC1 + O -> CC(=O)C(O)C1CC1 + CN      reverse of the imine formation with methylamine            7                           3
CC(O)C1CC1 + CC=O -> CC(=O)C(O)C1CC1 + C          reverse of the exchange of groups with methane             -41                         -31
CC(=O)C(O)C1CC1Cl + Cl -> CC(=O)C(O)C1CC1 + ClCl  reverse of the chlorination of a saturated carbon          118                         117
COC(C)(O)C(O)C1CC1 -> CC(=O)C(O)C1CC1 + CO        reverse of the addition of methanol to the carbonyl group  41                          -15